Computed isomers (isolated molecules, 298.15 K, ±0.3 kcal/mol)

C14H20O2S:

isomer	enthalpy above the lowest of these (kcal/mol)
CS(=O)(=O)[C@@H]1CCCC[C@H]1Cc1ccccc1	0.0
CS(=O)(=O)[C@@H]1CCCC[C@@H]1Cc1ccccc1	0.1

C3H7FN2O2S:

isomer	enthalpy above the lowest of these (kcal/mol)
C[S@@](=O)NC(=O)NCF	0.0
NCS(=O)(=O)[C@@]1(F)CN1	37.7

C14H16O:

isomer	enthalpy above the lowest of these (kcal/mol)
C(=C(/Oc1ccccc1)C1CC1)/C1CC1	0.0
C(=C(\Oc1ccccc1)C1CC1)/C1CC1	2.5

C17H27FN4O:

isomer	enthalpy above the lowest of these (kcal/mol)
CC(C)CN[C@@H](NC1(F)CCCCC1)c1ccncc1/C=N/O	0.0
CC(C)CN[C@@H](NC1(F)CCCCC1)c1ccncc1/C=N\O	1.1

C14H29N3O3S:

isomer	enthalpy above the lowest of these (kcal/mol)
C[C@@H]1CC[C@@](O)(S(N)(=O)=O)CC[C@@H]2CN[C@H](CN)CC[C@H]21	0.0
C[C@@H]1CC[C@@](O)(S(N)(=O)=O)CC[C@H]2CN[C@@H](CN)CC[C@@H]21	0.5
C[C@@H]1CC[C@@](O)(S(N)(=O)=O)CC[C@@H]2CN[C@H](CN)CC[C@@H]21	1.8
C[C@@H]1CC[C@@](O)(S(N)(=O)=O)CC[C@@H]2CN[C@@H](CN)CC[C@H]21	4.1

C6H9NS:

isomer	enthalpy above the lowest of these (kcal/mol)
CCc1csc(C)n1	0.0
N#CC1CCSCC1	5.8
N#CC[C@@H]1CCSC1	6.9
CCc1ccc(S)[nH]1	7.0
N#C[C@@H]1CCCCS1	7.1
N#C[C@@H]1CC[C@@H](S)C1	8.5
N#CC[C@@H]1CC[C@H]1S	24.6
C#C[C@@H]1CCNCS1	50.9
CC#C/C(CS)=N\C	53.2
C#CC/C=N/CSC	62.6
C#C/C(CSC)=N/C	63.9
C#CC(=S)CN(C)C	72.2